Vibrations (calculated, gas phase, harmonic)

C=Cc1cc(CO[C@H]2CC[C@@H]3NCS[C@H]3C2)ccn1, C15H20N2OS

Vibrational wavenumbers, cm⁻¹: 7, 16, 33, 46, 77, 123, 133, 155, 182, 203, 219, 266, 273, 318, 340, 354, 391, 420, 423, 462, 476, 495, 499, 506, 526, 560, 601, 632, 688, 696, 776, 778, 788, 822, 845, 856, 875, 900, 910, 912, 934, 940, 967, 994, 994, 1005, 1016, 1028, 1036, 1057, 1070, 1072, 1111, 1119, 1120, 1124, 1140, 1170, 1176, 1192, 1207, 1234, 1258, 1263, 1275, 1284, 1290, 1300, 1312, 1316, 1327, 1340, 1348, 1352, 1382, 1386, 1394, 1405, 1417, 1448, 1462, 1482, 1489, 1497, 1501, 1507, 1507, 1511, 1606, 1651, 1680, 2984, 3004, 3014, 3021, 3027, 3039, 3044, 3082, 3091, 3094, 3096, 3099, 3150, 3156, 3173, 3182, 3184, 3203, 3246, 3492
Zero-point energy: 9.030 eV
Entropy at 298.15 K (vibrations below 60 cm^-1 counted as 60): 558.6 J/(mol K)
Rotational constants (GHz): 0.596, 0.162, 0.146

Cc1cnc(C=O)c(NO)c1COc1ccnc([Si](C)(C)C)c1, C16H21N3O3Si

Vibrational wavenumbers, cm⁻¹: 16, 20, 25, 44, 76, 86, 93, 98, 133, 150, 159, 167, 171, 176, 187, 189, 192, 204, 210, 211, 248, 255, 283, 303, 309, 324, 347, 355, 378, 392, 407, 446, 472, 511, 535, 568, 583, 598, 631, 634, 655, 679, 692, 703, 708, 728, 750, 765, 773, 781, 812, 849, 850, 865, 867, 888, 895, 897, 928, 948, 987, 1001, 1019, 1022, 1027, 1063, 1084, 1106, 1118, 1143, 1160, 1239, 1246, 1250, 1272, 1284, 1285, 1292, 1300, 1312, 1326, 1345, 1377, 1392, 1404, 1422, 1426, 1431, 1456, 1462, 1462, 1467, 1471, 1472, 1479, 1488, 1495, 1498, 1504, 1530, 1607, 1612, 1627, 1635, 1736, 3001, 3025, 3028, 3029, 3047, 3080, 3108, 3109, 3111, 3112, 3118, 3120, 3122, 3132, 3135, 3165, 3167, 3187, 3207, 3457, 3811
Zero-point energy: 9.536 eV
Entropy at 298.15 K (vibrations below 60 cm^-1 counted as 60): 688.4 J/(mol K)
Rotational constants (GHz): 0.480, 0.113, 0.111

Br[C@]12CCCCC[C@H]1CCCC2, C11H19Br

Vibrational wavenumbers, cm⁻¹: 109, 130, 156, 174, 181, 227, 274, 300, 310, 352, 357, 395, 425, 443, 498, 556, 594, 628, 756, 772, 806, 837, 852, 868, 877, 925, 951, 967, 971, 990, 998, 1038, 1072, 1084, 1105, 1120, 1127, 1152, 1162, 1188, 1204, 1246, 1250, 1267, 1286, 1293, 1317, 1331, 1339, 1363, 1370, 1370, 1378, 1381, 1390, 1393, 1400, 1407, 1417, 1477, 1487, 1491, 1494, 1496, 1497, 1506, 1511, 1513, 3008, 3022, 3024, 3028, 3029, 3034, 3036, 3038, 3040, 3043, 3067, 3069, 3073, 3075, 3079, 3080, 3086, 3094, 3096
Zero-point energy: 7.725 eV
Entropy at 298.15 K (vibrations below 60 cm^-1 counted as 60): 433.3 J/(mol K)
Rotational constants (GHz): 0.839, 0.669, 0.496

Br[C@]12CCCCC[C@@H]1CCCC2, C11H19Br

Vibrational wavenumbers, cm⁻¹: 95, 104, 133, 174, 198, 231, 268, 293, 330, 344, 367, 398, 456, 466, 502, 514, 538, 576, 746, 762, 807, 844, 855, 884, 889, 916, 960, 976, 985, 994, 1013, 1070, 1080, 1093, 1108, 1118, 1132, 1141, 1164, 1176, 1206, 1230, 1244, 1253, 1280, 1296, 1307, 1323, 1337, 1362, 1371, 1373, 1382, 1387, 1392, 1394, 1397, 1408, 1410, 1470, 1482, 1487, 1492, 1494, 1494, 1506, 1510, 1514, 2968, 2999, 3008, 3013, 3021, 3027, 3029, 3038, 3043, 3043, 3059, 3072, 3074, 3077, 3078, 3080, 3082, 3091, 3094
Zero-point energy: 7.712 eV
Entropy at 298.15 K (vibrations below 60 cm^-1 counted as 60): 436.7 J/(mol K)
Rotational constants (GHz): 0.884, 0.629, 0.503